Calculated bond dissociation enthalpies (isolated molecules, 298.15 K, machine-learned potential, ±2 kJ/mol):

O=CN(CCC(=O)O)CC(F)(F)F:

bond	radicals formed	bond dissociation enthalpy (kJ/mol)
C-F	O=CN(CCC(=O)O)C[C](F)F + [F] (fluorine atom)	525
O-H	[O]C(=O)CCN(C=O)CC(F)(F)F + [H] (hydrogen atom)	456
C-O	O=[C]CCN(C=O)CC(F)(F)F + [OH] (hydroxyl radical)	454
C-H	O=CN([CH]C(F)(F)F)CCC(=O)O + [H] (hydrogen atom)	398
C-H	O=CN([CH]CC(=O)O)CC(F)(F)F + [H] (hydrogen atom)	397
C-H	O=CN(C[CH]C(=O)O)CC(F)(F)F + [H] (hydrogen atom)	396
C-N	O=C[N]CC(F)(F)F + [CH2]CC(=O)O	395
C-N	O=C[N]CCC(=O)O + [CH2]C(F)(F)F	393
C-H	O=[C]N(CCC(=O)O)CC(F)(F)F + [H] (hydrogen atom)	390
C-C	[CH2]CN(C=O)CC(F)(F)F + O=[C]O	390
C-N	[CH]=O (formyl radical) + O=C(O)CC[N]CC(F)(F)F	388
C-C	[CH2]N(C=O)CCC(=O)O + F[C](F)F	380
C-C	[CH2]N(C=O)CC(F)(F)F + [CH2]C(=O)O	336

O=CN(CCCO)CC(F)(F)F:

bond	radicals formed	bond dissociation enthalpy (kJ/mol)
C-F	O=CN(CCCO)C[C](F)F + [F] (fluorine atom)	522
O-H	[O]CCCN(C=O)CC(F)(F)F + [H] (hydrogen atom)	443
C-H	O=CN(C[CH]CO)CC(F)(F)F + [H] (hydrogen atom)	421
C-H	O=CN([CH]C(F)(F)F)CCCO + [H] (hydrogen atom)	404
C-N	O=C[N]CC(F)(F)F + [CH2]CCO	402
C-H	O=CN([CH]CCO)CC(F)(F)F + [H] (hydrogen atom)	400
C-O	[CH2]CCN(C=O)CC(F)(F)F + [OH] (hydroxyl radical)	399
C-H	O=CN(CC[CH]O)CC(F)(F)F + [H] (hydrogen atom)	399
C-H	O=[C]N(CCCO)CC(F)(F)F + [H] (hydrogen atom)	394
C-N	[CH]=O (formyl radical) + OCCC[N]CC(F)(F)F	390
C-N	O=C[N]CCCO + [CH2]C(F)(F)F	384
C-C	[CH2]N(C=O)CCCO + F[C](F)F	370
C-C	[CH2]CN(C=O)CC(F)(F)F + [CH2]O	369
C-C	[CH2]N(C=O)CC(F)(F)F + [CH2]CO	358

O=CN(CCO)CC1CO1:

bond	radicals formed	bond dissociation enthalpy (kJ/mol)
O-H	[O]CCN(C=O)CC1CO1 + [H] (hydrogen atom)	440
C-H	O=CN(CCO)C[C]1CO1 + [H] (hydrogen atom)	432
C-H	O=CN(CCO)CC1[CH]O1 + [H] (hydrogen atom)	428
C-N	O=C[N]CC1CO1 + [CH2]CO	400
C-O	[CH2]CN(C=O)CC1CO1 + [OH] (hydroxyl radical)	397
C-H	O=[C]N(CCO)CC1CO1 + [H] (hydrogen atom)	392
C-H	O=CN([CH]C1CO1)CCO + [H] (hydrogen atom)	388
C-N	[CH]=O (formyl radical) + OCC[N]CC1CO1	388
C-H	O=CN(C[CH]O)CC1CO1 + [H] (hydrogen atom)	386
C-H	O=CN([CH]CO)CC1CO1 + [H] (hydrogen atom)	385
C-N	O=C[N]CCO + [CH2]C1CO1	380
C-C	[CH2]N(C=O)CCO + [CH]1CO1	372
C-C	[CH2]N(C=O)CC1CO1 + [CH2]O	339

O=CN(CCc1ccccc1)CC1CCC1:

bond	radicals formed	bond dissociation enthalpy (kJ/mol)
C-H	O=CN(CCc1cc[c]cc1)CC1CCC1 + [H] (hydrogen atom)	472
C-H	O=CN(CCc1c[c]ccc1)CC1CCC1 + [H] (hydrogen atom)	471
C-H	O=CN(CCc1[c]cccc1)CC1CCC1 + [H] (hydrogen atom)	470
C-C	[CH2]CN(C=O)CC1CCC1 + [c]1ccccc1 (phenyl radical)	438
C-H	O=CN(CCc1ccccc1)CC1[CH]CC1 + [H] (hydrogen atom)	420
C-H	O=CN(CCc1ccccc1)CC1C[CH]C1 + [H] (hydrogen atom)	417
C-H	O=CN(CCc1ccccc1)C[C]1CCC1 + [H] (hydrogen atom)	411
C-N	O=C[N]CC1CCC1 + [CH2]Cc1ccccc1	397
C-N	[CH]=O (formyl radical) + c1ccc(CC[N]CC2CCC2)cc1	397
C-H	O=CN([CH]C1CCC1)CCc1ccccc1 + [H] (hydrogen atom)	393
C-N	O=C[N]CCc1ccccc1 + [CH2]C1CCC1	393
C-H	O=[C]N(CCc1ccccc1)CC1CCC1 + [H] (hydrogen atom)	393
C-H	O=CN([CH]Cc1ccccc1)CC1CCC1 + [H] (hydrogen atom)	391
C-H	O=CN(C[CH]c1ccccc1)CC1CCC1 + [H] (hydrogen atom)	372
C-C	[CH2]N(C=O)CCc1ccccc1 + [CH]1CCC1	353
C-C	[CH2]N(C=O)CC1CCC1 + [CH2]c1ccccc1 (benzyl radical)	300